Calculated conformers of O/N=C\c1cc(OC[C@@]2(F)CCOCO2)ccn1 (isolated molecules, atoms numbered as in the SMILES, hydrogens last, ±0.4 kJ/mol):

conformer  shape                                                                                                                                                             ΔE (kJ/mol)
1          H19-O1-N2-C3 180°; N2-C3-C4-C5 2°; C5-C6-O7-C8 2°; C6-O7-C8-C9 178°; O7-C8-C9-F10 -66°; C8 on C9 equatorial; F10 on C9 axial                                      0.00
2          H19-O1-N2-C3 179°; N2-C3-C4-C5 1°; C5-C6-O7-C8 -180°; C6-O7-C8-C9 -179°; O7-C8-C9-F10 -66°; C8 on C9 equatorial; F10 on C9 axial                                  1.77
3          H19-O1-N2-C3 -180°; N2-C3-C4-C5 0°; C5-C6-O7-C8 179°; C6-O7-C8-C9 -177°; O7-C8-C9-F10 -174°; C8 on C9 equatorial; F10 on C9 axial                                 4.20
4          H19-O1-N2-C3 -180°; N2-C3-C4-C5 4°; C5-C6-O7-C8 -5°; C6-O7-C8-C9 95°; O7-C8-C9-F10 -68°; C8 on C9 equatorial; F10 on C9 axial                                     4.37
5          H19-O1-N2-C3 0°; N2-C3-C4-C5 -180°; C5-C6-O7-C8 179°; C6-O7-C8-C9 -177°; O7-C8-C9-F10 59°; C8 on C9 equatorial; F10 on C9 axial; hydrogen bond O1-H···N18 1.74 Å  4.92